## Geometry, calculated (isolated molecules, Å, at the energy minimum)

34
C10H18N2O3S
H -0.951 -2.042 1.188
C 2.493 -1.202 -1.245
N 1.790 -2.065 1.470
C -1.035 -1.035 1.587
C -1.453 1.276 -1.455
H 2.840 -2.083 -0.706
C -0.027 1.196 1.739
C 1.574 -0.665 1.208
C 0.332 -0.075 -0.491
H -3.900 0.791 -0.657
O -2.038 1.576 -0.194
H -2.001 -0.621 1.302
H -1.609 2.117 -2.138
H 1.193 -2.636 0.885
H 1.580 -2.283 2.434
H 3.352 -0.759 -1.749
O 0.824 2.125 1.227
H 1.577 -2.572 -2.704
C 1.417 -1.593 -2.259
H 0.407 1.881 -0.979
H 1.322 -0.850 -3.048
H -3.715 2.535 -0.949
H 0.692 2.915 1.766
S -0.130 -1.638 -1.317
C 0.075 -0.148 1.066
C -3.438 1.711 -0.285
H -1.002 -1.081 2.674
H 2.331 0.753 -0.269
N -0.055 1.046 -1.315
H 2.145 -0.097 1.940
O -0.710 1.447 2.696
H -1.923 0.381 -1.873
H -3.808 1.918 0.715
C 1.850 -0.223 -0.261

Structure: COCN[C@@]12SCC[C@@H]1[C@H](N)[C@@]2(C)C(=O)O

51
C17H29NO4
H 0.857 1.440 -3.591
C 4.859 -0.458 -4.401
O 2.681 -0.954 -3.045
C 1.677 0.783 -1.030
H -3.084 -3.258 1.929
H 5.743 0.003 -4.827
O -1.860 -2.858 4.187
H 0.284 3.807 -3.123
H -0.298 -1.519 0.897
C -2.273 1.265 1.006
C 1.611 2.110 -3.168
H 2.321 0.234 -0.341
C 0.987 1.937 -0.295
H -0.331 -2.949 2.813
C -1.357 -3.312 2.936
H -0.705 2.112 -1.629
C 0.212 1.404 0.892
H -2.262 1.426 2.085
C -0.990 0.512 0.634
C -0.892 -0.787 1.449
C 2.494 1.302 -2.208
C -3.505 0.452 0.582
H -1.033 0.272 -0.430
H 4.179 -0.783 -5.184
H -0.353 3.577 -0.722
H 1.750 2.599 0.121
H -0.956 -4.354 5.304
C -3.234 -1.057 0.611
H -2.294 2.252 0.541
H -3.813 0.745 -0.423
N -2.159 -2.854 1.853
H 2.214 2.488 -3.994
H -0.378 -0.567 2.385
H -4.337 0.692 1.246
H -2.660 -0.967 2.664
H -2.798 -1.395 -0.331
C -2.271 -1.400 1.735
H -4.171 -1.604 0.738
H 0.939 0.073 -1.408
C 3.126 0.163 -2.967
O 0.538 1.685 2.027
C 0.106 2.743 -1.254
C 0.925 3.255 -2.434
H 5.128 -1.313 -3.787
H -1.341 -4.406 2.930
H 3.296 1.952 -1.849
C -1.025 -3.262 5.246
O 4.244 0.557 -3.599
H -0.015 -2.856 5.133
H -1.458 -2.885 6.168
H 1.681 3.956 -2.071

Structure: COCN[C@@H]1CCC[C@@H](C(=O)[C@@H]2CCC[C@H](C(=O)OC)C2)C1

51
C17H29NO4
H 3.376 0.466 -0.529
H 3.875 -1.929 -0.594
O -6.213 -0.333 1.249
C -3.350 0.760 2.673
H 1.837 -2.779 0.598
O -4.552 -1.782 1.666
H -6.242 -2.561 2.589
C -1.172 1.435 1.602
H 6.387 -0.119 -1.708
H -0.141 -1.293 0.808
C -3.940 0.471 1.289
C 2.878 -1.583 -0.868
H -4.424 1.377 0.917
C 4.396 1.293 -2.714
C 1.571 0.381 -1.696
O 5.376 1.691 -1.789
C -5.551 -2.800 1.784
H 2.296 -1.182 1.160
H -0.428 2.231 1.534
H -6.107 -2.891 0.855
C 0.612 0.265 -0.516
H 0.994 0.859 0.320
H 1.618 1.419 -2.030
H 3.623 2.064 -2.636
C -5.037 -0.558 1.385
H -2.921 -0.162 3.073
H 2.541 -2.205 -1.705
C 0.524 -1.197 -0.051
H 3.550 -0.468 -3.281
H 6.999 1.047 -2.900
C 1.908 -1.733 0.298
H 1.173 -0.199 -2.533
H 4.804 1.302 -3.731
N 3.917 -0.039 -2.442
C 6.567 0.938 -1.901
C 2.963 -0.139 -1.342
H -2.398 -0.884 0.653
H -1.845 2.017 3.568
H 7.261 1.335 -1.166
H -0.660 0.548 1.984
H -2.252 2.051 -0.144
C -2.272 1.834 2.582
O -1.125 0.857 -2.033
H 0.090 -1.791 -0.861
H -2.725 2.773 2.252
C -1.763 1.143 0.224
H -5.011 -3.715 2.000
C -0.771 0.774 -0.874
C -2.841 0.054 0.311
H -3.256 -0.117 -0.682
H -4.142 1.074 3.355

Structure: COCN[C@@H]1CCC[C@H](C(=O)[C@@H]2CCC[C@H](C(=O)OC)C2)C1

34
C10H21NO2
H -2.485 0.276 0.632
H 2.856 -1.033 2.710
C -2.433 -0.806 0.511
H 1.543 -0.272 -0.655
O 1.311 1.655 -2.251
H 3.196 0.677 3.047
H -0.380 2.677 -1.670
H -1.331 -2.393 1.503
C 1.284 2.097 -3.586
H -0.045 -1.238 -2.014
H -0.649 1.043 -2.316
H -0.193 -0.786 3.147
C -1.840 -1.129 -0.863
O 1.717 0.376 1.712
H 0.555 1.752 0.240
H -3.460 -1.175 0.531
C -1.671 -1.372 1.707
C 2.407 -0.047 2.865
H 0.668 1.441 -4.210
H -2.254 -2.076 -1.218
H 1.160 -1.560 1.289
C -0.317 -1.252 -0.956
H -2.187 -0.371 -1.567
H 0.891 3.116 -3.662
C 0.007 1.653 -1.684
C 0.734 -0.547 1.250
H 1.761 -0.089 3.745
H -2.358 -1.446 2.552
C 0.537 -0.215 -0.225
C -0.499 -0.494 2.141
N 0.007 1.142 -0.356
H -0.834 0.544 2.197
H -0.004 -2.233 -0.592
H 2.305 2.083 -3.957

Structure: COCN[C@@H]1CCCCC[C@@H]1OC

29
C8H13N5O2S
H -1.055 -2.045 -0.430
H -3.504 0.078 -0.969
C 2.361 -1.027 1.928
S -3.030 1.378 1.047
H -1.313 0.807 -1.469
H 3.392 -1.023 1.586
C 0.662 0.464 2.548
N 1.536 1.458 -3.608
N -0.324 -0.055 1.618
H 0.552 -0.085 3.488
H 0.369 1.221 0.150
H 1.738 -1.568 1.214
N 2.108 0.541 -4.234
C 0.244 -1.365 -1.890
H 0.637 -2.356 -2.063
H -1.188 -0.256 2.109
H -1.394 2.684 0.184
N 0.724 0.978 -2.609
C -2.801 -0.000 -0.144
N -1.419 1.982 0.917
C 0.848 -0.319 -2.690
H 2.305 -1.529 2.898
C -0.584 0.844 0.521
H -2.971 -0.941 0.379
H 0.536 1.533 2.732
C -1.351 0.131 -0.617
O 1.961 0.324 2.041
O 1.684 -0.684 -3.658
C -0.722 -1.173 -0.979

Structure: COCN[C@@H]1NSC[C@@H]1/C=C\c1nnno1

29
C8H13N5O2S
C 2.704 0.844 -0.857
C 0.799 0.987 2.178
H 2.464 1.892 -1.028
C -3.254 -1.362 -2.109
N 1.553 -1.209 -2.016
H -2.921 -1.668 -3.105
C 0.879 1.098 0.847
N -0.614 2.985 2.570
H -0.419 -1.227 0.532
H 3.675 0.778 -0.373
H 0.363 1.920 0.360
H 2.024 -1.981 -1.554
C 0.691 -0.564 -1.033
H 0.096 0.184 -1.568
N -1.127 3.520 3.725
C -1.236 -2.013 -1.132
C 1.618 0.146 -0.025
O -0.006 1.774 4.290
H -3.922 -0.512 -2.200
H -1.718 -2.840 -0.602
H 2.072 -0.641 0.584
S 2.696 -0.021 -2.478
C 0.048 1.939 2.975
O -2.164 -0.958 -1.310
N -0.808 2.864 4.738
H -0.884 -2.366 -2.105
H 1.295 0.190 2.716
N -0.111 -1.566 -0.371
H -3.794 -2.195 -1.648

Structure: COCN[C@@H]1NSC[C@H]1/C=C/c1nnno1